**Calculated conformers (gas phase, atoms numbered as in the SMILES, hydrogens last, machine-learned potential, ±0.4 kJ/mol)**

**CO/C(COC(C)=O)=N\CC(C)=O**

| conformer | shape | relative energy (kJ/mol) |
| --- | --- | --- |
| 1 | C1-O2-C3-C4 35°; O2-C3-C4-O5 54°; C3-C4-O5-C6 -177°; C4-O5-C6-C7 -179°; C3-N9-C10-C11 69° | 0.00 |
| 2 | C1-O2-C3-C4 35°; O2-C3-C4-O5 54°; C3-C4-O5-C6 -172°; C4-O5-C6-C7 -178°; C3-N9-C10-C11 70° | 0.00 |
| 3 | C1-O2-C3-C4 -3°; O2-C3-C4-O5 175°; C3-C4-O5-C6 -74°; C4-O5-C6-C7 171°; C3-N9-C10-C11 -78° | 2.29 |

**CO/C(COC(C)=O)=N/CC(F)F**

| conformer | shape | relative energy (kJ/mol) |
| --- | --- | --- |
| 1 | C1-O2-C3-C4 180°; O2-C3-C4-O5 -101°; C3-C4-O5-C6 -120°; C4-O5-C6-C7 177°; C3-N9-C10-C11 -117° | 0.00 |
| 2 | C1-O2-C3-C4 -178°; O2-C3-C4-O5 -139°; C3-C4-O5-C6 68°; C4-O5-C6-C7 -180°; C3-N9-C10-C11 146° | 1.08 |
| 3 | C1-O2-C3-C4 178°; O2-C3-C4-O5 122°; C3-C4-O5-C6 173°; C4-O5-C6-C7 -179°; C3-N9-C10-C11 -145° | 1.47 |
| 4 | C1-O2-C3-C4 178°; O2-C3-C4-O5 -61°; C3-C4-O5-C6 -72°; C4-O5-C6-C7 179°; C3-N9-C10-C11 -124° | 2.42 |
| 5 | C1-O2-C3-C4 178°; O2-C3-C4-O5 -14°; C3-C4-O5-C6 -71°; C4-O5-C6-C7 177°; C3-N9-C10-C11 -179° | 2.89 |

**CO/C(COC(C)=O)=N/CC1CC1**

| conformer | shape | relative energy (kJ/mol) |
| --- | --- | --- |
| 1 | C1-O2-C3-C4 178°; O2-C3-C4-O5 -11°; C3-C4-O5-C6 -71°; C4-O5-C6-C7 175°; C3-N9-C10-C11 -102° | 0.00 |
| 2 | C1-O2-C3-C4 178°; O2-C3-C4-O5 -16°; C3-C4-O5-C6 -70°; C4-O5-C6-C7 176°; C3-N9-C10-C11 174° | 0.82 |
| 3 | C1-O2-C3-C4 179°; O2-C3-C4-O5 -107°; C3-C4-O5-C6 -124°; C4-O5-C6-C7 -180°; C3-N9-C10-C11 -112° | 1.23 |
| 4 | C1-O2-C3-C4 179°; O2-C3-C4-O5 -108°; C3-C4-O5-C6 -174°; C4-O5-C6-C7 180°; C3-N9-C10-C11 -124° | 1.39 |
| 5 | C1-O2-C3-C4 -179°; O2-C3-C4-O5 5°; C3-C4-O5-C6 75°; C4-O5-C6-C7 -176°; C3-N9-C10-C11 -104° | 3.73 |

**CO/C(COC(C)=O)=N/CC1CCC1**

| conformer | shape | relative energy (kJ/mol) |
| --- | --- | --- |
| 1 | C1-O2-C3-C4 178°; O2-C3-C4-O5 -13°; C3-C4-O5-C6 -71°; C4-O5-C6-C7 175°; C3-N9-C10-C11 176° | 0.00 |
| 2 | C1-O2-C3-C4 -178°; O2-C3-C4-O5 15°; C3-C4-O5-C6 70°; C4-O5-C6-C7 -175°; C3-N9-C10-C11 -173° | 1.32 |
| 3 | C1-O2-C3-C4 179°; O2-C3-C4-O5 119°; C3-C4-O5-C6 167°; C4-O5-C6-C7 -178°; C3-N9-C10-C11 -147° | 1.84 |
| 4 | C1-O2-C3-C4 -178°; O2-C3-C4-O5 -135°; C3-C4-O5-C6 69°; C4-O5-C6-C7 179°; C3-N9-C10-C11 -110° | 1.86 |
| 5 | C1-O2-C3-C4 -179°; O2-C3-C4-O5 11°; C3-C4-O5-C6 72°; C4-O5-C6-C7 -175°; C3-N9-C10-C11 -118° | 2.22 |